**Calculated bond lengths and angles (isolated molecules, atoms numbered as in the SMILES, hydrogens last)**

**Cc1ccc([C@H]2CC[C@@H](N(C)C)C2=O)cc1**

| bond | length (Å) |
| --- | --- |
| C1-C2 | 1.503 |
| C2:C3 | 1.396 |
| C3:C4 | 1.388 |
| C4:C5 | 1.396 |
| C5-C6 | 1.504 |
| C6-C7 | 1.536 |
| C7-C8 | 1.532 |
| C8-C9 | 1.526 |
| C9-N10 | 1.465 |
| N10-C11 | 1.455 |
| N10-C12 | 1.458 |
| C9-C13 | 1.533 |
| C13=O14 | 1.205 |
| C5:C15 | 1.391 |
| C15:C16 | 1.392 |
| C16:C2 | 1.392 |
| C13-C6 | 1.536 |

| angle | value (degrees) |
| --- | --- |
| C1-C2-C3 | 120.9 |
| C1-C2-C16 | 121.0 |
| C3-C2-C16 | 118.0 |
| C2-C3-C4 | 121.2 |
| C3-C4-C5 | 120.6 |
| C4-C5-C6 | 120.4 |
| C4-C5-C15 | 118.4 |
| C6-C5-C15 | 121.2 |
| C5-C6-C7 | 116.3 |
| C5-C6-C13 | 112.5 |
| C7-C6-C13 | 104.0 |
| C6-C7-C8 | 103.9 |
| C7-C8-C9 | 103.9 |
| C8-C9-N10 | 112.7 |

**Cc1ccc([C@H]2CC[C@@H]([SiH3])C2=O)cc1**

| bond | length (Å) |
| --- | --- |
| C1-C2 | 1.503 |
| C2:C3 | 1.397 |
| C3:C4 | 1.386 |
| C4:C5 | 1.397 |
| C5-C6 | 1.499 |
| C6-C7 | 1.531 |
| C7-C8 | 1.533 |
| C8-C9 | 1.538 |
| C9-Si10 | 1.885 |
| C9-C11 | 1.516 |
| C11=O12 | 1.207 |
| C5:C13 | 1.390 |
| C13:C14 | 1.393 |
| C14:C2 | 1.391 |
| C11-C6 | 1.534 |

| angle | value (degrees) |
| --- | --- |
| C1-C2-C3 | 120.6 |
| C1-C2-C14 | 121.3 |
| C3-C2-C14 | 118.0 |
| C2-C3-C4 | 121.1 |
| C3-C4-C5 | 120.8 |
| C4-C5-C6 | 120.6 |
| C4-C5-C13 | 118.3 |
| C6-C5-C13 | 121.2 |
| C5-C6-C7 | 116.6 |
| C5-C6-C11 | 114.4 |
| C7-C6-C11 | 103.4 |
| C6-C7-C8 | 104.1 |
| C7-C8-C9 | 103.8 |
| C8-C9-Si10 | 112.9 |

**Cc1ccc([C@H]2CC[C@H](c3ccco3)C2=O)cc1**

| bond | length (Å) |
| --- | --- |
| C1-C2 | 1.503 |
| C2:C3 | 1.396 |
| C3:C4 | 1.387 |
| C4:C5 | 1.398 |
| C5-C6 | 1.503 |
| C6-C7 | 1.528 |
| C7-C8 | 1.530 |
| C8-C9 | 1.533 |
| C9-C10 | 1.479 |
| C10:C11 | 1.356 |
| C11:C12 | 1.433 |
| C12:C13 | 1.353 |
| C13:O14 | 1.361 |
| C9-C15 | 1.541 |
| C15=O16 | 1.202 |
| C5:C17 | 1.391 |
| C17:C18 | 1.393 |
| C18:C2 | 1.390 |
| C15-C6 | 1.534 |
| O14:C10 | 1.365 |

| angle | value (degrees) |
| --- | --- |
| C1-C2-C3 | 120.8 |
| C1-C2-C18 | 121.2 |
| C3-C2-C18 | 117.9 |
| C2-C3-C4 | 121.2 |
| C3-C4-C5 | 120.8 |
| C4-C5-C6 | 119.7 |
| C4-C5-C17 | 118.2 |
| C6-C5-C17 | 122.1 |
| C5-C6-C7 | 118.6 |
| C5-C6-C15 | 114.6 |
| C7-C6-C15 | 103.0 |
| C6-C7-C8 | 103.6 |
| C7-C8-C9 | 103.6 |
| C8-C9-C10 | 116.3 |

**N#C[C@H]1CC[C@H](Br)C1=O**

| bond | length (Å) |
| --- | --- |
| N1#C2 | 1.156 |
| C2-C3 | 1.461 |
| C3-C4 | 1.538 |
| C4-C5 | 1.534 |
| C5-C6 | 1.516 |
| C6-Br7 | 1.954 |
| C6-C8 | 1.524 |
| C8=O9 | 1.197 |
| C8-C3 | 1.550 |

| angle | value (degrees) |
| --- | --- |
| N1-C2-C3 | 177.4 |
| C2-C3-C4 | 111.6 |
| C2-C3-C8 | 108.6 |
| C4-C3-C8 | 104.5 |
| C3-C4-C5 | 103.9 |
| C4-C5-C6 | 104.1 |
| C5-C6-Br7 | 110.9 |
| C5-C6-C8 | 104.4 |
| Br7-C6-C8 | 105.6 |
| C6-C8-O9 | 126.7 |
| C6-C8-C3 | 107.7 |
| O9-C8-C3 | 125.5 |